# Isomers (calculated, gas phase, 298.15 K)

## C15H21NO2S (±0.013 eV)

isomer	ΔH relative to the lowest isomer listed (eV)
c1ccc(CO[C@H]2C[C@H]3SCNC[C@H]3CCO2)cc1	0.000
c1ccc(CO[C@H]2C[C@@H]3SCNC[C@@H]3CCO2)cc1	0.006
c1ccc(CO[C@H]2C[C@@H]3SCNC[C@H]3CCO2)cc1	0.012
c1ccc(CO[C@H]2C[C@H]3SCNC[C@@H]3CCO2)cc1	0.018

## C9H10O (±0.02 eV)

isomer	ΔH relative to the lowest isomer listed (eV)
O=CCCc1ccccc1	0.000
C#CCCCc1ccco1	2.082

## C7H10O4 (±0.009 eV)

isomer	ΔH relative to the lowest isomer listed (eV)
CC(=O)CC(=O)[C@H](O)[C@H]1CO1	0.000
CC(=O)CC(=O)[C@H](O)[C@@H]1CO1	0.044

## C6H9FO (±0.008 eV)

isomer	ΔH relative to the lowest isomer listed (eV)
CO[C@H]1C[C@H]1/C=C\F	0.000
CO[C@H]1C[C@@H]1/C=C\F	0.034
CO[C@H]1C[C@H]1/C=C/F	0.041
CO[C@H]1C[C@@H]1/C=C/F	0.059

## C8H16BNO2 (±0.01 eV)

isomer	ΔH relative to the lowest isomer listed (eV)
OB(O)[C@]12CCCC[C@@H]1NCC2	0.000
OB(O)[C@]12CCCC[C@H]1NCC2	0.179

## C13H10N4OS (±0.013 eV)

isomer	ΔH relative to the lowest isomer listed (eV)
COc1cc(/C=C/c2cnns2)cc2ccnnc12	0.000
COc1cc(/C=C\c2cnns2)cc2ccnnc12	0.128

## C10H15BN2O2S (±0.011 eV)

isomer	ΔH relative to the lowest isomer listed (eV)
CS/C(=C(\CN)B(O)O)c1cccc(N)c1	0.000
CS/C(=C(/CN)B(O)O)c1cccc(N)c1	0.221

## C13H16O4S (±0.012 eV)

isomer	ΔH relative to the lowest isomer listed (eV)
C=CO[C@H](/C=C/c1ccc(OC)cc1)S(C)(=O)=O	0.000
C=CO[C@H](/C=C\c1ccc(OC)cc1)S(C)(=O)=O	0.051